## Calculated conformers of CP(C)N(CS(C)(=O)=O)c1cncc2ccccc12 (gas phase, atoms numbered as in the SMILES, hydrogens last, from a machine-learned potential, ±0.004 eV)

conformer: shape | relative energy (eV)
- 1: C1-P2-N4-C5 -144°; P2-N4-C5-S6 -94°; N4-C5-S6-C7 -85°; P2-N4-C10-C11 74° | 0.000
- 2: C1-P2-N4-C5 48°; P2-N4-C5-S6 -111°; N4-C5-S6-C7 -72°; P2-N4-C10-C11 -104° | 0.043
- 3: C1-P2-N4-C5 -134°; P2-N4-C5-S6 101°; N4-C5-S6-C7 -67°; P2-N4-C10-C11 -83° | 0.045
- 4: C1-P2-N4-C5 -118°; P2-N4-C5-S6 -108°; N4-C5-S6-C7 -80°; P2-N4-C10-C11 -88° | 0.047